Bond strengths of COC(=O)C(C)O, calculated (isolated molecules, 298.15 K, ±0.019 eV)

bond,radicals formed,bond dissociation enthalpy (eV)
C-C,COC(=O)[CH]O + [CH3],3.309
C-H,COC(=O)[C](C)O + [H],3.563
C-O,C[CH]C(=O)OC + [OH],3.881
C-O,[CH3] + CC(O)C([O])=O,3.903
C-C,CO[C]=O + C[CH]O,3.917
C-H,[CH2]OC(=O)C(C)O + [H],4.334
C-O,C[O] + CC(O)[C]=O,4.399
C-H,[CH2]C(O)C(=O)OC + [H],4.459
O-H,COC(=O)C(C)[O] + [H],4.778